Calculated geometry (isolated molecules, Å, at the energy minimum):

24
C6H13O4P
O -0.4604 1.9656 0.9213
H 0.3374 -2.9322 -1.2530
C 2.3047 0.8362 -1.4340
H -1.8350 -0.6031 1.4407
C -0.9952 -2.3358 0.3836
H -1.5870 -3.2000 0.6776
O 1.1723 -0.0259 1.1933
C 0.2429 2.8841 1.7694
H 2.9017 0.3900 -0.6428
C -0.9952 -0.1439 -0.5288
H -0.5099 3.4890 2.2621
H -1.3770 -2.8072 -1.7008
H 2.8705 1.6078 -1.9453
H -0.1147 -2.2633 1.0187
O 1.1511 1.4826 -0.8738
H 1.9863 0.0720 -2.1379
C -1.7808 -1.0279 0.4406
O -0.3653 -1.0220 -1.4705
H -1.6303 0.5613 -1.0669
P 0.3426 0.7661 0.2827
H 0.8921 3.5168 1.1681
C -0.5851 -2.3836 -1.0772
H -2.7952 -1.1668 0.0668
H 0.8296 2.3403 2.5061
SMILES: COP(=O)(OC)[C@@H]1CCCO1

37
C16H20O
H -1.2407 -0.4573 -0.0644
C 0.6861 -2.2550 -0.7003
H 0.3373 -1.2305 -2.5433
H 2.5071 -1.7591 -1.7157
C 0.4013 0.7842 -0.6720
C 2.3337 -3.6317 1.1035
C 0.1406 -2.9350 0.3902
C 2.0685 -2.2805 -0.8742
C 2.8886 -2.9631 0.0193
O -1.1875 3.8810 -1.1781
H -0.3238 4.0167 1.8952
H -1.3450 1.1333 1.5220
C 0.4196 2.0099 2.5018
H 0.7179 2.8191 -0.0072
H -1.2608 0.7447 -2.8587
C -0.5765 1.8823 1.3853
H 2.9684 -4.1623 1.7989
C -0.7338 -0.1839 -0.9966
H -0.9327 -2.9308 0.5359
C -0.6342 3.0667 2.3052
H -1.0583 -2.0959 -1.9184
H 0.9274 1.0178 -1.6039
H 0.3235 1.3477 3.3483
H -1.4388 3.1193 3.0221
C -0.0928 2.0885 -0.0347
H -2.9782 2.3065 -1.9540
C 0.9543 -3.6170 1.2862
H -2.5643 -0.1895 -2.1447
H 1.4353 2.2582 2.2301
H 1.1252 0.3152 -0.0031
H 3.9590 -2.9715 -0.1317
H -2.8760 1.5093 -0.3813
C -1.7481 0.4963 -1.9106
H 0.5135 -4.1391 2.1241
C -2.3109 1.7730 -1.2805
C -1.1988 2.7090 -0.8671
C -0.2063 -1.4765 -1.6276
SMILES: O=C1CC[C@@H](Cc2ccccc2)C[C@@H]1C1CC1

15
C3H5BF4O2
C -0.2246 -0.3810 0.5277
H -0.5288 -3.6259 -0.2589
H -0.5770 -0.8312 -2.0649
F -0.7689 2.4426 0.9680
O -0.5464 -1.7120 -1.6862
H 1.4650 0.5502 -0.4724
H -1.2160 -0.0614 0.8600
C 0.4341 0.7686 -0.1934
F 1.1717 1.8772 1.7263
F 1.0114 3.0491 -0.0775
B -0.3851 -1.7009 -0.3355
O -0.3781 -2.8841 0.3315
C 0.4545 2.0567 0.6135
H 0.3460 -0.6077 1.4282
F -0.2579 1.0597 -1.3664
SMILES: OB(O)C[C@@H](F)C(F)(F)F

14
C3H5FN4O
F -0.5360 -2.5099 1.2328
N -0.4898 -0.5588 0.0067
C 1.1868 1.2298 0.1074
H 1.8216 1.7535 0.8195
H -0.4856 0.9607 1.4316
H 0.7753 -0.2789 1.5999
N -1.5373 -1.2180 -1.7194
O 0.5208 2.2159 -0.6401
H -0.0392 1.7646 -1.2812
H 1.8259 0.6038 -0.5222
C -0.8377 -1.8373 0.1575
N -0.9550 -0.1862 -1.2067
N -1.4827 -2.2847 -0.8785
C 0.2328 0.3457 0.8926
SMILES: OCCn1nnnc1F